Computed geometry (isolated molecules, Å, at the energy minimum)

36
C10H18BrFN6
H -0.596 -1.797 -3.837
C -2.091 0.381 -0.136
N -3.050 -0.653 0.128
N -0.264 -0.840 3.258
C -0.063 -0.369 0.995
H -3.161 2.034 0.625
H -0.046 0.229 -2.552
Br -2.584 1.068 -1.980
H 3.933 -0.785 0.290
C -2.168 1.609 0.770
H -1.256 3.501 1.217
H -1.132 3.042 -0.482
H -3.986 -0.272 0.171
N 0.326 -0.672 -2.274
H -0.100 2.268 0.719
C 1.899 -0.367 2.316
H 3.869 0.430 -0.997
C -0.560 -1.169 -1.256
F 0.036 -2.285 -0.714
C 1.349 -0.196 1.052
C 1.047 -0.676 3.370
H 0.879 -2.492 -3.142
C -1.099 2.664 0.539
N -0.797 -0.699 2.038
H 1.626 -0.047 -0.944
N -0.751 -0.157 -0.231
H 0.989 -1.091 -4.207
H -1.533 -1.489 -1.633
H 2.959 -0.255 2.490
C 0.394 -1.563 -3.431
H 3.856 0.939 0.690
N 2.062 0.145 -0.046
C 3.504 0.177 -0.006
H -2.125 1.241 1.795
H -2.801 -1.048 1.032
H 1.438 -0.809 4.370

Structure: CC[C@@](N)(Br)N(c1nnccc1NC)[C@H](F)NC

45
C11H25N5O2Si2
C -2.636 0.582 0.195
C 0.266 1.207 0.928
H 0.549 -0.381 -2.021
N 0.314 -4.722 -1.798
H -2.975 1.455 0.754
H 3.736 1.643 1.064
H 1.762 2.129 -0.308
H 2.803 0.674 2.184
H 1.937 0.390 -0.136
Si 0.006 -2.249 -0.580
H -3.356 0.397 -0.604
H 0.838 0.038 2.507
O -0.833 2.483 2.651
H -0.753 0.122 2.307
N -0.381 -4.309 -3.871
H -2.660 -0.278 0.864
H 1.860 -1.897 0.996
C -0.207 4.799 1.627
C -1.319 -2.882 0.550
H 0.267 -6.254 -3.254
H 2.465 -2.152 -0.651
N -0.459 -3.189 -3.196
H 0.185 5.597 1.008
H -2.307 -2.763 0.103
C -0.986 2.314 -1.701
C 1.706 1.308 0.406
C 1.721 -2.470 0.082
N -0.040 -3.444 -1.961
N 0.117 0.027 1.793
H -1.635 2.084 -2.547
Si -0.939 0.866 -0.526
H -1.367 3.213 -1.216
O 0.241 3.583 1.018
H 2.529 2.416 2.084
H 1.892 -3.525 0.295
H -1.111 -0.870 -2.189
C -0.159 2.465 1.647
H 0.005 2.542 -2.095
H -1.156 -3.945 0.732
H -1.293 4.830 1.655
H 0.175 4.875 2.642
C 2.747 1.522 1.501
C 0.090 -5.225 -3.000
C -0.341 -0.647 -1.440
H -1.299 -2.358 1.504

Structure: CC[C@@](N)(C(=O)OC)[Si](C)(C)C[Si](C)(C)n1ncnn1

48
C11H25N7OS3Si
N -0.908 -2.300 1.504
N 4.678 -2.385 1.391
H -2.542 1.211 -0.723
S 3.272 -1.619 0.857
C -1.963 -2.788 -2.687
H -2.093 -2.748 3.016
N 3.855 -1.556 3.297
H -2.503 -1.067 0.973
C -1.955 -0.540 -1.601
H -0.431 -0.606 -3.113
C 3.436 2.129 1.244
H 3.827 1.503 0.440
H -1.654 -2.460 -3.678
H -3.221 -2.078 -1.228
H 3.851 3.130 1.116
C 0.983 2.770 -0.470
N 4.812 -2.263 2.654
H 1.274 2.979 3.540
H -1.011 -1.562 3.368
C 0.877 0.468 1.509
C -0.957 -1.019 -0.540
H 1.396 3.749 -0.717
H 1.299 2.070 -1.246
N -2.706 -1.722 -2.024
C 0.939 3.326 2.561
H -2.838 1.233 -3.634
H -3.691 0.483 -1.646
Si 1.577 2.217 1.209
O 0.164 -1.392 -0.837
N -2.947 0.319 -0.979
H 1.128 -0.187 0.670
C 2.933 -1.132 2.459
C -1.420 -1.122 0.895
H -2.661 -0.381 -4.312
N -1.135 -2.452 2.890
H -1.523 0.896 -4.748
C -1.204 0.084 -2.777
H -0.678 0.961 -2.391
H 3.805 1.736 2.192
S -0.919 0.538 1.619
H -0.152 3.363 2.569
H -1.075 -3.123 -2.144
H 0.073 -2.431 1.302
H -2.635 -3.633 -2.812
H -0.104 2.847 -0.501
C -2.111 0.478 -3.933
S 1.550 -0.270 3.045
H 1.307 4.343 2.423

Structure: CC[C@@](N)(NC)C(=O)[C@@H](NN)S[C@H](Sc1nnns1)[Si](C)(C)C

48
C11H25N7OS3Si
N 0.762 -1.569 -3.308
H -2.664 2.448 -1.774
C 1.223 -0.085 1.389
C -0.278 -1.647 -2.506
H -4.821 -0.892 1.053
C 3.561 1.727 1.129
H -4.457 0.236 -3.074
C 4.666 -1.483 1.758
H -0.563 2.030 -0.400
H 3.060 -0.715 2.797
C 0.166 0.312 0.364
N 1.044 -3.637 -2.514
H 5.041 -2.034 2.618
N 3.250 -1.231 1.949
H 2.127 -2.495 0.210
S -1.381 -0.313 -2.361
H -4.132 2.905 -0.925
H 5.279 -0.584 1.632
H -5.171 -1.023 -2.067
H 4.170 2.482 0.635
N 2.254 -1.584 -0.212
N -0.077 1.732 0.435
H -5.510 0.730 1.010
H 4.100 1.387 2.013
H -0.144 2.335 2.309
C 3.274 0.576 0.177
H -2.657 2.620 -0.006
C -3.240 2.277 -0.863
S -0.352 -3.151 -1.720
C -4.909 0.035 -2.103
S -1.251 -0.811 0.690
H 4.205 0.191 -0.245
N 1.481 -2.712 -3.284
O 1.042 0.095 2.572
C 2.553 -0.619 0.835
Si -3.766 0.499 -0.703
H 2.640 2.206 1.456
H -3.939 0.456 1.769
N -0.810 2.200 1.560
H 2.674 0.925 -0.665
C -2.263 -0.683 -0.840
H -1.434 1.457 1.874
C -4.578 0.165 0.937
H 0.535 0.083 -0.632
H -5.836 0.608 -2.041
H 4.809 -2.113 0.880
H 3.018 -1.653 -0.872
H -2.701 -1.682 -0.941

Structure: CC[C@@](N)(NC)C(=O)[C@H](NN)S[C@H](Sc1nnns1)[Si](C)(C)C